# Calculated proton affinities (gas phase, 298.15 K, from a machine-learned potential, ±0.5 kcal/mol)

## COCC#CC(=O)OC

ion formed: atom; proton affinity (kcal/mol)
COCC#CC(=[OH+])OC: O; 198.3
COC(=O)C#CC[OH+]C: O; 188.0
COCC#CC(=O)[OH+]C: O; 176.8

## NNc1nnsn1

NNc1nsn[nH+]1: N; 209.0
NNc1nns[nH+]1: N; 202.3
[NH3+]Nc1nnsn1: N; 198.9
NNc1n[nH+]sn1: N; 195.4
N[NH2+]c1nnsn1: N; 191.2

## CC(C(=O)O)S(C)(=O)=O

CC(C(=O)O)S(C)(=O)=[OH+]: O; 196.8
CC(C(O)=[OH+])S(C)(=O)=O: O; 195.8